**Calculated conformers (gas phase, atoms numbered as in the SMILES, hydrogens last, from a machine-learned potential, ±0.004 eV)**

**O=C(O)[C@H]1C[C@H]([N+](=O)[O-])S[C@@H](O)S1**

{"conformer": "1", "shape": "O1-C2-O3-H14 -1°; O1-C2-C4-C5 -6°; C5-C6-N7-O8 99°; S10-C11-O12-H20 64°; C2 on C4 equatorial; N7 on C6 axial; O12 on C11 equatorial", "energy_above_the_lowest_ev": 0.000}
{"conformer": "2", "shape": "O1-C2-O3-H14 1°; O1-C2-C4-C5 -143°; C5-C6-N7-O8 134°; S10-C11-O12-H20 77°; hydrogen bond O12-H···O1 2.02 Å", "energy_above_the_lowest_ev": 0.018}
{"conformer": "3", "shape": "O1-C2-O3-H14 0°; O1-C2-C4-C5 -114°; C5-C6-N7-O8 93°; S10-C11-O12-H20 67°; C2 on C4 equatorial; N7 on C6 axial; O12 on C11 equatorial", "energy_above_the_lowest_ev": 0.019}
{"conformer": "4", "shape": "O1-C2-O3-H14 -1°; O1-C2-C4-C5 17°; C5-C6-N7-O8 126°; S10-C11-O12-H20 74°", "energy_above_the_lowest_ev": 0.051}
{"conformer": "5", "shape": "O1-C2-O3-H14 1°; O1-C2-C4-C5 118°; C5-C6-N7-O8 -87°; S10-C11-O12-H20 64°; C2 on C4 equatorial; N7 on C6 axial; O12 on C11 equatorial", "energy_above_the_lowest_ev": 0.056}

**CC(C)(C)CC(=O)OCS(C)(=O)=O**

{"conformer": "1", "shape": "C1-C2-C5-C6 172°; C2-C5-C6-O7 -93°; C5-C6-O8-C9 -179°; C6-O8-C9-S10 77°; O8-C9-S10-C11 -104°", "energy_above_the_lowest_ev": 0.000}
{"conformer": "2", "shape": "C1-C2-C5-C6 -176°; C2-C5-C6-O7 88°; C5-C6-O8-C9 -180°; C6-O8-C9-S10 -88°; O8-C9-S10-C11 84°", "energy_above_the_lowest_ev": 0.016}
{"conformer": "3", "shape": "C1-C2-C5-C6 67°; C2-C5-C6-O7 -78°; C5-C6-O8-C9 -176°; C6-O8-C9-S10 -97°; O8-C9-S10-C11 71°", "energy_above_the_lowest_ev": 0.042}
{"conformer": "4", "shape": "C1-C2-C5-C6 -68°; C2-C5-C6-O7 25°; C5-C6-O8-C9 -177°; C6-O8-C9-S10 -97°; O8-C9-S10-C11 69°", "energy_above_the_lowest_ev": 0.052}
{"conformer": "5", "shape": "C1-C2-C5-C6 173°; C2-C5-C6-O7 31°; C5-C6-O8-C9 175°; C6-O8-C9-S10 -101°; O8-C9-S10-C11 -64°", "energy_above_the_lowest_ev": 0.071}

**CNCc1cccnc1C**

{"conformer": "1", "shape": "C1-N2-C3-C4 178°; N2-C3-C4-C5 -104°", "energy_above_the_lowest_ev": 0.000}
{"conformer": "2", "shape": "C1-N2-C3-C4 -72°; N2-C3-C4-C5 107°", "energy_above_the_lowest_ev": 0.011}
{"conformer": "3", "shape": "C1-N2-C3-C4 62°; N2-C3-C4-C5 -96°", "energy_above_the_lowest_ev": 0.041}